Vibrations (calculated, isolated molecules, harmonic)

C=CC=C=CCNC(C)=O, C8H11NO

Harmonic vibrations (cm^-1): 27, 40, 45, 86, 97, 137, 184, 238, 287, 354, 391, 434, 472, 518, 577, 616, 634, 676, 802, 853, 900, 919, 923, 976, 1008, 1019, 1058, 1074, 1112, 1136, 1187, 1258, 1276, 1308, 1320, 1375, 1406, 1414, 1474, 1481, 1482, 1494, 1548, 1670, 1747, 2007, 3058, 3077, 3133, 3144, 3144, 3148, 3150, 3157, 3171, 3247, 3657
Zero-point energy: 108.8 kcal/mol
Entropy at 298.15 K (vibrations below 60 cm^-1 counted as 60): 451.4 J/(mol K)
Rotational constants (GHz): 3.697, 0.439, 0.414

C=CC=C=CCOC(C)=O, C8H10O2

Harmonic vibrations (cm^-1): 27, 46, 64, 100, 107, 136, 183, 236, 302, 350, 393, 473, 525, 578, 610, 636, 684, 803, 856, 896, 918, 923, 969, 1002, 1019, 1064, 1073, 1092, 1137, 1188, 1265, 1288, 1307, 1319, 1385, 1409, 1425, 1481, 1483, 1488, 1491, 1670, 1797, 2008, 3067, 3084, 3143, 3146, 3150, 3156, 3171, 3175, 3183, 3246
Zero-point energy: 101.1 kcal/mol
Entropy at 298.15 K (vibrations below 60 cm^-1 counted as 60): 444.8 J/(mol K)
Rotational constants (GHz): 3.465, 0.469, 0.440

C=CC=C=CCc1ccc([N+](=O)[O-])cc1, C12H11NO2

Harmonic vibrations (cm^-1): 18, 23, 54, 59, 74, 127, 139, 210, 222, 265, 326, 352, 380, 388, 416, 489, 529, 538, 594, 628, 641, 677, 720, 768, 771, 809, 849, 870, 878, 896, 912, 924, 956, 963, 983, 994, 1017, 1036, 1118, 1120, 1134, 1185, 1195, 1197, 1235, 1272, 1314, 1333, 1338, 1348, 1386, 1409, 1448, 1479, 1492, 1537, 1584, 1652, 1656, 1670, 2009, 3036, 3076, 3142, 3142, 3151, 3173, 3185, 3187, 3234, 3235, 3248
Zero-point energy: 126.4 kcal/mol
Entropy at 298.15 K (vibrations below 60 cm^-1 counted as 60): 499.6 J/(mol K)
Rotational constants (GHz): 0.817, 0.384, 0.304

C=CC=C=CCc1ccncc1, C11H11N

Harmonic vibrations (cm^-1): 10, 20, 84, 106, 132, 188, 236, 306, 326, 383, 387, 478, 534, 568, 581, 656, 678, 756, 783, 814, 857, 884, 888, 910, 922, 942, 979, 1003, 1008, 1019, 1032, 1091, 1105, 1129, 1183, 1190, 1234, 1245, 1268, 1287, 1316, 1328, 1370, 1410, 1446, 1482, 1487, 1531, 1612, 1647, 1670, 2009, 3050, 3105, 3141, 3143, 3150, 3170, 3170, 3171, 3188, 3190, 3246
Zero-point energy: 117.6 kcal/mol
Entropy at 298.15 K (vibrations below 60 cm^-1 counted as 60): 442.2 J/(mol K)
Rotational constants (GHz): 2.184, 0.394, 0.344

C=CCC=C=CC1CC1, C9H12

Harmonic vibrations (cm^-1): 35, 51, 87, 108, 164, 184, 313, 331, 397, 429, 511, 552, 656, 757, 773, 830, 865, 882, 904, 923, 935, 946, 967, 1016, 1030, 1052, 1075, 1122, 1132, 1145, 1200, 1204, 1218, 1246, 1282, 1307, 1323, 1376, 1456, 1474, 1481, 1484, 1518, 1691, 2023, 3036, 3088, 3125, 3138, 3141, 3145, 3150, 3153, 3183, 3232, 3235, 3245
Zero-point energy: 113.4 kcal/mol
Entropy at 298.15 K (vibrations below 60 cm^-1 counted as 60): 414.9 J/(mol K)
Rotational constants (GHz): 5.264, 0.530, 0.511

C=CCC=C=CCCF, C8H11F

Harmonic vibrations (cm^-1): 26, 42, 94, 107, 148, 195, 210, 288, 327, 488, 501, 540, 561, 605, 760, 812, 885, 906, 914, 935, 948, 1019, 1034, 1059, 1085, 1104, 1117, 1158, 1222, 1233, 1272, 1312, 1326, 1355, 1375, 1421, 1451, 1468, 1474, 1481, 1521, 1691, 2030, 3026, 3044, 3059, 3068, 3099, 3118, 3142, 3146, 3156, 3159, 3241
Zero-point energy: 105.4 kcal/mol
Entropy at 298.15 K (vibrations below 60 cm^-1 counted as 60): 421.4 J/(mol K)
Rotational constants (GHz): 3.436, 0.579, 0.552